**Bond lengths and angles (calculated, isolated molecules, atoms numbered as in the SMILES, hydrogens last)**

**C[C@H](CCS(C)(=O)=O)c1ccccc1**

| bond | length (Å) |
| --- | --- |
| C1-C2 | 1.526 |
| C2-C3 | 1.534 |
| C3-C4 | 1.525 |
| C4-S5 | 1.779 |
| S5-C6 | 1.767 |
| S5=O7 | 1.435 |
| S5=O8 | 1.437 |
| C2-C9 | 1.512 |
| C9:C10 | 1.397 |
| C10:C11 | 1.390 |
| C11:C12 | 1.392 |
| C12:C13 | 1.389 |
| C13:C14 | 1.392 |
| C14:C9 | 1.394 |

| angle | value (degrees) |
| --- | --- |
| C1-C2-C3 | 109.5 |
| C1-C2-C9 | 112.1 |
| C3-C2-C9 | 111.1 |
| C2-C3-C4 | 114.8 |
| C3-C4-S5 | 111.8 |
| C4-S5-C6 | 102.9 |
| C4-S5-O7 | 108.1 |
| C4-S5-O8 | 109.3 |
| C6-S5-O7 | 108.1 |
| C6-S5-O8 | 107.6 |
| O7-S5-O8 | 119.5 |
| C2-C9-C10 | 121.1 |
| C2-C9-C14 | 120.4 |
| C10-C9-C14 | 118.5 |

**C[C@H](CCS)C(F)(F)F**

| bond | length (Å) |
| --- | --- |
| C1-C2 | 1.524 |
| C2-C3 | 1.527 |
| C3-C4 | 1.522 |
| C4-S5 | 1.815 |
| C2-C6 | 1.511 |
| C6-F7 | 1.342 |
| C6-F8 | 1.340 |
| C6-F9 | 1.339 |

| angle | value (degrees) |
| --- | --- |
| C1-C2-C3 | 113.0 |
| C1-C2-C6 | 110.1 |
| C3-C2-C6 | 109.9 |
| C2-C3-C4 | 113.8 |
| C3-C4-S5 | 114.9 |
| C2-C6-F7 | 112.2 |
| C2-C6-F8 | 111.7 |
| C2-C6-F9 | 111.9 |
| F7-C6-F8 | 106.9 |
| F7-C6-F9 | 107.0 |
| F8-C6-F9 | 106.9 |

**C[C@H](CCS)C(N)=O**

| bond | length (Å) |
| --- | --- |
| C1-C2 | 1.523 |
| C2-C3 | 1.529 |
| C3-C4 | 1.522 |
| C4-S5 | 1.818 |
| C2-C6 | 1.519 |
| C6-N7 | 1.360 |
| C6=O8 | 1.217 |

| angle | value (degrees) |
| --- | --- |
| C1-C2-C3 | 110.6 |
| C1-C2-C6 | 109.8 |
| C3-C2-C6 | 108.9 |
| C2-C3-C4 | 115.1 |
| C3-C4-S5 | 115.0 |
| C2-C6-N7 | 115.4 |
| C2-C6-O8 | 122.2 |
| N7-C6-O8 | 122.5 |

**C[C@H](CCS)Cc1ccccc1**

| bond | length (Å) |
| --- | --- |
| C1-C2 | 1.524 |
| C2-C3 | 1.528 |
| C3-C4 | 1.520 |
| C4-S5 | 1.813 |
| C2-C6 | 1.535 |
| C6-C7 | 1.504 |
| C7:C8 | 1.394 |
| C8:C9 | 1.392 |
| C9:C10 | 1.390 |
| C10:C11 | 1.392 |
| C11:C12 | 1.389 |
| C12:C7 | 1.396 |

| angle | value (degrees) |
| --- | --- |
| C1-C2-C3 | 112.0 |
| C1-C2-C6 | 109.7 |
| C3-C2-C6 | 110.6 |
| C2-C3-C4 | 113.4 |
| C3-C4-S5 | 113.6 |
| C2-C6-C7 | 113.6 |
| C6-C7-C8 | 121.5 |
| C6-C7-C12 | 120.1 |
| C8-C7-C12 | 118.4 |
| C7-C8-C9 | 120.9 |
| C8-C9-C10 | 120.1 |
| C9-C10-C11 | 119.5 |
| C10-C11-C12 | 120.1 |
| C11-C12-C7 | 121.0 |

**C[C@H](CCS)N[N+](=O)[O-]**

| bond | length (Å) |
| --- | --- |
| C1-C2 | 1.520 |
| C2-C3 | 1.534 |
| C3-C4 | 1.523 |
| C4-S5 | 1.820 |
| C2-N6 | 1.465 |
| N6-N7 | 1.379 |
| N7=O8 | 1.220 |
| N7-O9 | 1.221 |

| angle | value (degrees) |
| --- | --- |
| C1-C2-C3 | 113.4 |
| C1-C2-N6 | 106.7 |
| C3-C2-N6 | 113.6 |
| C2-C3-C4 | 117.0 |
| C3-C4-S5 | 116.2 |
| C2-N6-N7 | 116.4 |
| N6-N7-O8 | 117.8 |
| N6-N7-O9 | 116.0 |
| O8-N7-O9 | 126.1 |